Computed bond lengths and angles (isolated molecules, atoms numbered as in the SMILES, hydrogens last)

**COc1ncc(C(=O)c2ncccn2)cn1**

bond: length (Å)
C1-O2: 1.429
O2-C3: 1.328
C3:N4: 1.336
N4:C5: 1.325
C5:C6: 1.397
C6-C7: 1.480
C7=O8: 1.212
C7-C9: 1.513
C9:N10: 1.333
N10:C11: 1.336
C11:C12: 1.385
C12:C13: 1.389
C13:N14: 1.332
C6:C15: 1.390
C15:N16: 1.330
N16:C3: 1.333
N14:C9: 1.333

angle: value (degrees)
C1-O2-C3: 116.8
O2-C3-N4: 113.8
O2-C3-N16: 118.7
N4-C3-N16: 127.5
C3-N4-C5: 115.5
N4-C5-C6: 122.9
C5-C6-C7: 125.3
C5-C6-C15: 115.7
C7-C6-C15: 118.9
C6-C7-O8: 121.6
C6-C7-C9: 119.4
O8-C7-C9: 119.0
C7-C9-N10: 116.7
C7-C9-N14: 116.0

**C[C@@H](c1nnsn1)C1CCCCC1**

bond: length (Å)
C1-C2: 1.530
C2-C3: 1.497
C3:N4: 1.375
N4:N5: 1.293
N5:S6: 1.656
S6:N7: 1.619
C2-C8: 1.538
C8-C9: 1.529
C9-C10: 1.524
C10-C11: 1.523
C11-C12: 1.523
C12-C13: 1.526
N7:C3: 1.320
C13-C8: 1.528

angle: value (degrees)
C1-C2-C3: 108.9
C1-C2-C8: 113.3
C3-C2-C8: 110.0
C2-C3-N4: 119.8
C2-C3-N7: 123.7
N4-C3-N7: 116.5
C3-N4-N5: 111.9
N4-N5-S6: 108.8
N5-S6-N7: 96.6
S6-N7-C3: 106.2
C2-C8-C9: 111.0
C2-C8-C13: 111.8
C9-C8-C13: 109.9
C8-C9-C10: 112.0

**COCOC(=N)C[SiH3]**

bond: length (Å)
C1-O2: 1.418
O2-C3: 1.374
C3-O4: 1.437
O4-C5: 1.345
C5=N6: 1.272
C5-C7: 1.497
C7-Si8: 1.883

angle: value (degrees)
C1-O2-C3: 112.9
O2-C3-O4: 107.9
C3-O4-C5: 115.5
O4-C5-N6: 120.6
O4-C5-C7: 110.6
N6-C5-C7: 128.7
C5-C7-Si8: 112.1

**S[P@@H]C[C@H]1CO1**

bond: length (Å)
S1-P2: 2.118
P2-C3: 1.847
C3-C4: 1.498
C4-C5: 1.460
C5-O6: 1.432
O6-C4: 1.430

angle: value (degrees)
S1-P2-C3: 101.8
P2-C3-C4: 115.1
C3-C4-C5: 121.0
C3-C4-O6: 116.3
C5-C4-O6: 59.4
C4-C5-O6: 59.3
C5-O6-C4: 61.4

**NC(=O)[C@@H]1CCC[C@@H](F)N1**

bond: length (Å)
N1-C2: 1.356
C2=O3: 1.216
C2-C4: 1.520
C4-C5: 1.528
C5-C6: 1.522
C6-C7: 1.523
C7-C8: 1.511
C8-F9: 1.414
C8-N10: 1.422
N10-C4: 1.466

angle: value (degrees)
N1-C2-O3: 123.6
N1-C2-C4: 115.4
O3-C2-C4: 121.0
C2-C4-C5: 108.2
C2-C4-N10: 111.4
C5-C4-N10: 109.7
C4-C5-C6: 110.6
C5-C6-C7: 109.8
C6-C7-C8: 110.6
C7-C8-F9: 107.4
C7-C8-N10: 112.4
F9-C8-N10: 110.6
C8-N10-C4: 115.0